## Conformers (calculated, isolated molecules, atoms numbered as in the SMILES, hydrogens last, machine-learned potential, ±0.004 eV)

### C=CO[C@@H](C=C)c1ccncc1

conformer: shape | energy above the lowest (eV)
- 1: C1-C2-O3-C4 3°; C2-O3-C4-C5 162°; O3-C4-C5-C6 129°; O3-C4-C7-C8 149° | 0.000
- 2: C1-C2-O3-C4 4°; C2-O3-C4-C5 165°; O3-C4-C5-C6 -124°; O3-C4-C7-C8 155° | 0.004
- 3: C1-C2-O3-C4 -1°; C2-O3-C4-C5 78°; O3-C4-C5-C6 -131°; O3-C4-C7-C8 -5° | 0.029
- 4: C1-C2-O3-C4 177°; C2-O3-C4-C5 69°; O3-C4-C5-C6 -123°; O3-C4-C7-C8 -5° | 0.060
- 5: C1-C2-O3-C4 169°; C2-O3-C4-C5 169°; O3-C4-C5-C6 0°; O3-C4-C7-C8 -34° | 0.065

### O=C(Nc1cc2ccncc2c2ccccc12)Oc1cnoc1

- 1: O1-C2-N3-C4 2°; C2-N3-C4-C5 17°; O1-C2-O18-C19 1°; C2-O18-C19-C20 180° | 0.000
- 2: O1-C2-N3-C4 0°; C2-N3-C4-C5 -1°; O1-C2-O18-C19 1°; C2-O18-C19-C20 178° | 0.002
- 3: O1-C2-N3-C4 -174°; C2-N3-C4-C5 109°; O1-C2-O18-C19 -5°; C2-O18-C19-C20 -173° | 0.092
- 4: O1-C2-N3-C4 179°; C2-N3-C4-C5 -47°; O1-C2-O18-C19 0°; C2-O18-C19-C20 180° | 0.094